## Electron affinities of radicals, computed (gas phase, 298.15 K, machine-learned potential, ±2 kJ/mol)

radical: anion; electron affinity (kJ/mol)
CC(C)(C)C(C)([O])C#N: CC(C)(C)C(C)([O-])C#N; 280.0